# Conformers of C#CCC(OC)(OC)c1ccc(F)cc1 (computed, isolated molecules, atoms numbered as in the SMILES, hydrogens last, ±0.4 kJ/mol)

{"conformer": "1", "shape": "C2-C3-C4-O5 54°; C3-C4-O5-C6 53°; C3-C4-O7-C8 -177°; C3-C4-C9-C10 104°", "energy_above_the_lowest_kj_per_mol": 0.00}
{"conformer": "2", "shape": "C2-C3-C4-O5 64°; C3-C4-O5-C6 174°; C3-C4-O7-C8 -58°; C3-C4-C9-C10 84°", "energy_above_the_lowest_kj_per_mol": 7.16}
{"conformer": "3", "shape": "C2-C3-C4-O5 -46°; C3-C4-O5-C6 179°; C3-C4-O7-C8 -60°; C3-C4-C9-C10 74°", "energy_above_the_lowest_kj_per_mol": 10.46}